## Calculated enthalpies of isomers of C15H19ClF2N2S (gas phase, 298.15 K, machine-learned potential, ±0.013 eV)

isomer: enthalpy above the lowest of these (eV)
- FC(F)N(C[C@H]1CS[C@@H]2CCN[C@@H]2C1)c1ccc(Cl)cc1: 0.000
- FC(F)N(C[C@H]1CS[C@@H]2CCN[C@H]2C1)c1ccc(Cl)cc1: 0.049
- FC(F)N(C[C@H]1CS[C@H]2CCN[C@H]2C1)c1ccc(Cl)cc1: 0.084
- FC(F)N(C[C@H]1CS[C@H]2CCN[C@@H]2C1)c1ccc(Cl)cc1: 0.105